**Conformers of O=C(/C=C(/O)C1CCC1)CC(F)(F)F, calculated (isolated molecules, atoms numbered as in the SMILES, hydrogens last, ±0.004 eV)**

conformer: shape, relative energy (eV)
1: O1-C2-C3-C4 3°; C3-C4-O5-H16 2°; C3-C4-C6-C7 -86°; O1-C2-C10-C11 112°; C2-C10-C11-F12 70°, 0.000
2: O1-C2-C3-C4 -9°; C3-C4-O5-H16 176°; C3-C4-C6-C7 84°; O1-C2-C10-C11 104°; C2-C10-C11-F12 65°, 0.019
3: O1-C2-C3-C4 2°; C3-C4-O5-H16 2°; C3-C4-C6-C7 180°; O1-C2-C10-C11 110°; C2-C10-C11-F12 -53°, 0.053
4: O1-C2-C3-C4 -5°; C3-C4-O5-H16 -3°; C3-C4-C6-C7 -172°; O1-C2-C10-C11 -103°; C2-C10-C11-F12 -65°, 0.054